Geometry, calculated (isolated molecules, Å, at the energy minimum)

CNN(c1nnns1)[C@H](O)NO, C3H8N6O2S

20
CNN(c1nnns1)[C@H](O)NO
H -0.45 0.93 1.74
N -1.80 1.10 -0.28
S 2.62 -1.01 0.89
H -1.17 -0.59 -1.25
C -0.75 0.35 -0.89
O -1.32 2.39 0.07
N 3.04 -1.22 -1.53
C 1.44 -0.46 -0.22
N 3.60 -1.47 -0.42
H -2.53 1.23 -0.98
H -0.42 -2.00 1.59
O -0.20 1.08 -1.95
C -0.92 -1.07 1.83
H -0.80 2.68 -0.70
H -1.09 -1.04 2.90
H -1.88 -1.01 1.32
N 1.81 -0.66 -1.47
H 0.58 0.60 -2.27
N -0.03 0.04 1.50
N 0.28 0.11 0.13

Rotational constants (GHz): 1.493, 0.613, 0.484

CNN[C@]1(OC)C[C@H]1/C(=N/O)NC(N)=O, C7H15N5O3

30
CNN[C@]1(OC)C[C@H]1/C(=N/O)NC(N)=O
H 1.88 -2.67 -0.19
N -1.08 -1.56 -2.20
H -0.81 -2.66 1.91
O -0.65 -0.79 1.03
N -0.86 3.02 -1.80
C 0.73 1.62 2.01
C 0.90 -2.22 -0.24
O 1.05 1.92 -1.28
N 1.76 -0.49 1.32
H 0.06 -2.89 -0.37
N 1.90 0.91 1.51
C 0.66 -0.98 0.57
O -2.21 -1.07 -2.91
H -2.63 -1.88 -3.20
H 1.72 -0.42 -1.26
C 0.80 -0.88 -0.92
C -0.40 -0.58 -1.73
H -1.85 2.96 -1.66
H 1.02 2.65 2.17
H 2.15 1.28 0.60
H -0.35 -1.34 3.01
N -0.81 0.73 -1.92
H -2.01 -1.43 2.38
C -0.96 -1.60 2.14
H 1.87 -0.96 2.21
H -1.68 0.82 -2.42
H 0.45 1.20 2.98
H -0.42 3.85 -1.46
C -0.11 1.88 -1.62
H -0.14 1.58 1.35

Rotational constants (GHz): 0.714, 0.557, 0.393

CNN[C@]1(OC)C[C@@H]1/C(=N\O)NC(N)=O, C7H15N5O3

30
CNN[C@]1(OC)C[C@@H]1/C(=N\O)NC(N)=O
H 1.24 2.46 2.04
N -1.47 -0.04 -0.17
O 2.34 1.17 0.83
O -0.98 -2.01 2.73
H -1.60 -2.64 3.08
N 1.39 -0.27 -0.83
H 0.89 2.58 0.30
C -0.98 -0.66 0.96
N -3.53 -1.13 -0.35
H 1.44 -2.06 1.06
C 1.51 0.08 0.54
H -4.30 -1.40 -0.93
H 2.19 -0.98 2.34
H -0.81 0.55 -0.67
H 0.28 1.20 -3.56
C 0.56 0.34 -2.95
C 1.68 2.41 1.04
C -2.62 -0.30 -0.91
H -0.30 -0.32 -2.88
H 1.62 1.53 -1.68
H 2.44 3.18 0.95
N -1.66 -1.56 1.57
N 0.90 0.81 -1.61
H -3.28 -1.66 0.48
H 1.39 -0.19 -3.43
H 2.30 -0.57 -1.17
C 0.34 -0.17 1.45
H 0.25 0.50 2.30
O -2.76 0.23 -2.00
C 1.55 -1.07 1.48

Rotational constants (GHz): 0.706, 0.525, 0.353

CNN[C@H]1C[C@@H](CCC(=O)[C@H]2CC[C@H](C)[C@H]2C(F)F)CN(C)C1, C17H31F2N3O

54
CNN[C@H]1C[C@@H](CCC(=O)[C@H]2CC[C@H](C)[C@H]2C(F)F)CN(C)C1
H -5.18 -1.23 -3.03
C -5.02 -0.19 -2.75
H 3.87 0.65 2.24
H -4.02 -2.60 0.86
H -1.15 -1.26 2.69
H 3.71 2.31 1.64
H -4.81 -0.32 0.61
H 0.37 0.25 0.48
C -3.94 -2.15 -0.13
C -2.79 -0.73 -1.66
H 0.81 2.48 0.90
N 1.97 1.46 2.41
H 0.90 -2.43 1.82
C -4.83 -0.91 -0.30
O -2.27 0.26 1.00
F -1.93 0.88 -3.13
H 2.17 -0.94 -0.69
H -1.85 -2.45 -0.69
C -2.52 -1.63 -0.45
H 6.67 0.82 -1.61
H -2.80 -1.37 -2.54
C 5.97 1.66 -1.71
H 5.58 2.01 0.24
N 5.05 1.78 -0.59
H 0.30 -2.25 0.18
H -6.00 0.27 -2.61
H 0.31 0.37 2.96
C -1.72 0.31 -1.92
H -1.52 -2.73 1.79
C 1.15 2.57 1.93
H 4.91 -0.11 0.11
H 2.96 -1.30 0.85
F -0.50 -0.30 -1.97
H -4.09 0.93 -1.17
H -4.51 0.31 -3.57
H 6.54 2.59 -1.80
C -4.20 -0.12 -1.47
H -4.20 -2.91 -0.86
C 3.22 1.33 1.67
C 0.31 -1.78 1.17
C 3.07 0.76 0.26
H 0.27 2.65 2.57
C 1.00 -0.42 1.06
H -5.86 -1.18 -0.51
H 2.51 1.47 -0.36
H 5.40 1.51 -2.62
C 2.33 -0.56 0.32
H -1.68 1.10 -1.17
H 1.73 3.49 2.02
N 4.35 0.56 -0.42
H 1.84 -0.51 3.04
C -1.13 -1.72 1.71
C -2.00 -0.91 0.78
C 1.25 0.20 2.44

Rotational constants (GHz): 0.434, 0.130, 0.114

CNN[C@H]1C[C@H]1Cc1c(NO)c(C(=O)O)c2c(C#N)noc2c1Br, C14H14BrN5O4

38
CNN[C@H]1C[C@H]1Cc1c(NO)c(C(=O)O)c2c(C#N)noc2c1Br
H -2.22 0.07 0.67
H 1.49 0.26 1.05
N -1.22 0.16 0.56
C 1.10 2.07 3.91
C -1.06 -2.58 -1.92
N 0.57 2.41 2.59
H -4.44 -3.02 -0.51
C -2.83 -4.02 -3.19
O -0.65 0.02 1.87
C 0.68 -0.77 -0.62
C -1.52 -3.56 -2.86
H 0.39 3.61 0.22
C 1.18 2.88 0.37
C -3.01 -1.81 -0.52
C -0.73 -0.80 -0.32
C 2.21 2.74 -0.72
H 2.59 0.08 -0.30
N -0.53 -4.06 -3.56
H 3.21 2.49 -0.39
O 0.62 -3.44 -3.13
C -1.60 -1.71 -0.94
N 1.66 2.69 1.71
C 1.18 -1.68 -1.54
C 0.29 -2.55 -2.17
O -3.68 -0.93 -0.02
H 0.36 1.69 -1.26
H 2.15 3.40 -1.57
C 1.55 0.30 -0.03
H 1.67 1.15 3.83
H -0.03 3.22 2.67
O -3.50 -3.04 -0.74
H 2.13 3.54 2.02
H 0.26 1.91 4.59
N -3.89 -4.38 -3.50
H -0.29 0.92 2.06
C 1.16 1.68 -0.54
H 1.75 2.85 4.31
Br 2.98 -1.77 -2.05

Rotational constants (GHz): 0.262, 0.148, 0.102

CNN[C@H]1C[C@@H]1Cc1c(NO)c(C(=O)O)c2c(C#N)noc2c1Br, C14H14BrN5O4

38
CNN[C@H]1C[C@@H]1Cc1c(NO)c(C(=O)O)c2c(C#N)noc2c1Br
O 3.27 0.80 0.85
H 2.27 -0.53 0.19
H -0.77 -0.82 -3.79
H -3.08 -0.09 -1.00
C -1.75 -1.88 -0.81
C -0.92 -0.48 1.16
H -0.66 -0.06 -1.42
H -2.40 -1.99 1.22
H -1.79 -2.89 -1.19
C -1.23 1.61 2.31
C 1.61 -0.91 -3.25
C 2.44 1.33 1.56
C -1.20 -0.91 -1.81
H 1.53 -0.06 -2.57
C 0.46 -0.10 0.96
C -1.74 0.40 1.83
C 1.12 4.25 2.96
C -1.48 -1.80 0.68
H 2.61 -1.32 -3.17
C 0.10 3.26 2.81
Br -3.57 0.09 2.15
N -0.72 -1.50 -3.03
N 0.64 -1.93 -2.86
C 0.10 1.95 2.20
O 1.15 -2.17 -0.09
C 0.99 1.07 1.55
N -1.10 3.61 3.23
H 1.46 -0.55 -4.28
H -0.77 -2.58 0.94
N 1.90 5.09 3.07
N 1.29 -0.79 0.11
H 0.75 -2.74 -3.45
O 2.78 2.23 2.49
H 3.73 2.39 2.40
C -2.67 -0.94 -1.54
H 0.93 -2.23 -1.05
H -3.32 -1.36 -2.30
O -1.95 2.57 2.93

Rotational constants (GHz): 0.233, 0.179, 0.113